**Computed conformers (isolated molecules, atoms numbered as in the SMILES, hydrogens last, from a machine-learned potential, ±0.1 kcal/mol)**

CC(C)(C)c1cnc(C(=O)CS)nc1/N=C\c1nnon1:

| conformer | shape | energy above the lowest (kcal/mol) |
| --- | --- | --- |
| 1 | C1-C2-C5-C6 -119°; N7-C8-C9-O10 -161°; C8-C9-C11-S12 74°; C9-C11-S12-H34 65°; N13-C14-N15-C16 -54° | 0.00 |
| 2 | C1-C2-C5-C6 -118°; N7-C8-C9-O10 170°; C8-C9-C11-S12 -73°; C9-C11-S12-H34 76°; N13-C14-N15-C16 -57° | 0.37 |
| 3 | C1-C2-C5-C6 1°; N7-C8-C9-O10 -178°; C8-C9-C11-S12 -178°; C9-C11-S12-H34 -3°; N13-C14-N15-C16 -54° | 0.83 |
| 4 | C1-C2-C5-C6 1°; N7-C8-C9-O10 -156°; C8-C9-C11-S12 74°; C9-C11-S12-H34 64°; N13-C14-N15-C16 63° | 1.10 |
| 5 | C1-C2-C5-C6 -120°; N7-C8-C9-O10 176°; C8-C9-C11-S12 -179°; C9-C11-S12-H34 -3°; N13-C14-N15-C16 63° | 1.75 |

CC(=O)NCC(=O)OCc1cccs1:

| conformer | shape | energy above the lowest (kcal/mol) |
| --- | --- | --- |
| 1 | C1-C2-N4-C5 -178°; C2-N4-C5-C6 175°; N4-C5-C6-O7 3°; C5-C6-O8-C9 -177°; C6-O8-C9-C10 83° | 0.00 |
| 2 | C1-C2-N4-C5 166°; C2-N4-C5-C6 -80°; N4-C5-C6-O7 -8°; C5-C6-O8-C9 177°; C6-O8-C9-C10 -82° | 0.77 |
| 3 | C1-C2-N4-C5 178°; C2-N4-C5-C6 -171°; N4-C5-C6-O7 1°; C5-C6-O8-C9 180°; C6-O8-C9-C10 -178° | 0.83 |
| 4 | C1-C2-N4-C5 -166°; C2-N4-C5-C6 90°; N4-C5-C6-O7 5°; C5-C6-O8-C9 178°; C6-O8-C9-C10 -83° | 1.11 |

COc1cnc(O[C@H](C)NO)n1B(O)O:

| conformer | shape | energy above the lowest (kcal/mol) |
| --- | --- | --- |
| 1 | C1-O2-C3-C4 -1°; N5-C6-O7-C8 0°; C6-O7-C8-C9 -171°; O7-C8-N10-O11 56°; C8-N10-O11-H25 124°; hydrogen bond N10-H···N5 2.26 Å | 0.00 |
| 2 | C1-O2-C3-C4 0°; N5-C6-O7-C8 -5°; C6-O7-C8-C9 72°; O7-C8-N10-O11 -55°; C8-N10-O11-H25 -126°; hydrogen bond N10-H···N5 2.18 Å | 1.63 |
| 3 | C1-O2-C3-C4 -1°; N5-C6-O7-C8 -9°; C6-O7-C8-C9 -166°; O7-C8-N10-O11 -173°; C8-N10-O11-H25 -124°; hydrogen bond N10-H···N5 2.26 Å | 3.44 |
| 4 | C1-O2-C3-C4 0°; N5-C6-O7-C8 3°; C6-O7-C8-C9 -84°; O7-C8-N10-O11 -61°; C8-N10-O11-H25 52° | 3.74 |
| 5 | C1-O2-C3-C4 -100°; N5-C6-O7-C8 -5°; C6-O7-C8-C9 72°; O7-C8-N10-O11 -54°; C8-N10-O11-H25 -127°; hydrogen bond N10-H···N5 2.18 Å | 5.22 |

O=C(CCO)c1cccc(-c2ccccc2)c1:

| conformer | shape | energy above the lowest (kcal/mol) |
| --- | --- | --- |
| 1 | O1-C2-C3-C4 2°; C2-C3-C4-O5 -63°; C3-C4-O5-H22 67°; O1-C2-C6-C7 -1°; C9-C10-C11-C12 -40°; hydrogen bond O5-H···O1 2.14 Å | 0.00 |
| 2 | O1-C2-C3-C4 3°; C2-C3-C4-O5 -64°; C3-C4-O5-H22 67°; O1-C2-C6-C7 178°; C9-C10-C11-C12 -38°; hydrogen bond O5-H···O1 2.15 Å | 0.01 |
| 3 | O1-C2-C3-C4 -3°; C2-C3-C4-O5 64°; C3-C4-O5-H22 -67°; O1-C2-C6-C7 1°; C9-C10-C11-C12 140°; hydrogen bond O5-H···O1 2.15 Å | 0.04 |
| 4 | O1-C2-C3-C4 1°; C2-C3-C4-O5 -180°; C3-C4-O5-H22 -179°; O1-C2-C6-C7 179°; C9-C10-C11-C12 -142° | 2.50 |

C=CCC(=O)CCC(=O)CCl:

| conformer | shape | energy above the lowest (kcal/mol) |
| --- | --- | --- |
| 1 | C1-C2-C3-C4 114°; C2-C3-C4-O5 91°; C3-C4-C6-C7 173°; C4-C6-C7-C8 65°; C6-C7-C8-O9 38° | 0.00 |
| 2 | C1-C2-C3-C4 131°; C2-C3-C4-O5 21°; C3-C4-C6-C7 -174°; C4-C6-C7-C8 62°; C6-C7-C8-O9 34° | 0.08 |
| 3 | C1-C2-C3-C4 -127°; C2-C3-C4-O5 -7°; C3-C4-C6-C7 177°; C4-C6-C7-C8 64°; C6-C7-C8-O9 37° | 0.24 |
| 4 | C1-C2-C3-C4 9°; C2-C3-C4-O5 -99°; C3-C4-C6-C7 -179°; C4-C6-C7-C8 61°; C6-C7-C8-O9 35° | 0.30 |
| 5 | C1-C2-C3-C4 -109°; C2-C3-C4-O5 115°; C3-C4-C6-C7 179°; C4-C6-C7-C8 63°; C6-C7-C8-O9 35° | 0.66 |

O=C(O)/C=C\[C@H](O)C1CCC1:

| conformer | shape | energy above the lowest (kcal/mol) |
| --- | --- | --- |
| 1 | O1-C2-O3-H12 0°; O1-C2-C4-C5 12°; C4-C5-C6-O7 -67°; C5-C6-O7-H16 72°; C5-C6-C8-C9 69°; hydrogen bond O7-H···O1 1.96 Å | 0.00 |
| 2 | O1-C2-O3-H12 -1°; O1-C2-C4-C5 8°; C4-C5-C6-O7 30°; C5-C6-O7-H16 -49°; C5-C6-C8-C9 179°; hydrogen bond O7-H···O1 1.78 Å | 0.59 |
| 3 | O1-C2-O3-H12 -1°; O1-C2-C4-C5 4°; C4-C5-C6-O7 43°; C5-C6-O7-H16 -62°; C5-C6-C8-C9 -169°; hydrogen bond O7-H···O1 1.83 Å | 0.74 |
| 4 | O1-C2-O3-H12 0°; O1-C2-C4-C5 -10°; C4-C5-C6-O7 -149°; C5-C6-O7-H16 73°; C5-C6-C8-C9 172° | 1.22 |
| 5 | O1-C2-O3-H12 0°; O1-C2-C4-C5 -11°; C4-C5-C6-O7 -134°; C5-C6-O7-H16 -79°; C5-C6-C8-C9 -69° | 2.17 |